## Computed electron affinities of radicals (isolated molecules, 298.15 K, ±2 kJ/mol)

radical: anion; electron affinity (kJ/mol)
- [CH2]C(=O)C=Cc1ccc(N)cc1: [CH2-]C(=O)C=Cc1ccc(N)cc1; 195.2
- [CH2]C(=O)C=Cc1ccco1: [CH2-]C(=O)C=Cc1ccco1; 205.2
- [CH2]C(=O)C=Cc1cccs1: [CH2-]C(=O)C=Cc1cccs1; 210.5
- CC(=O)C=Cc1ccc([NH])cc1: CC(=O)C=Cc1ccc([NH-])cc1; 234.1